Computed positions (Å) and forces (meV/Å, ±9), a distorted molecule. Atoms in the order of the SMILES, hydrogens last

# CS\C=C/C=C/C=C\[C@H]1CO1

Energy above the relaxed shape: 1917 meV

atom x y z Fx Fy Fz
C1 -2.019 -2.109 4.753 9510 168 -4603
S2 -1.906 -1.053 3.265 -960 133 64
C3 -0.260 -1.211 2.832 2634 -1238 175
C4 0.351 -0.711 1.701 577 -1352 249
C5 -0.371 0.024 0.630 3196 -1860 1374
C6 0.235 0.353 -0.517 -805 891 1169
C7 -0.379 1.203 -1.455 -3093 -278 -932
C8 0.041 1.523 -2.683 -340 2224 -822
C9 1.419 1.335 -3.177 -7 -772 -430
C10 1.638 1.226 -4.663 2265 392 3750
O11 2.019 2.395 -3.890 -382 305 -362
H12 -1.706 -3.085 4.511 -132 -1260 -412
H13 -2.871 -2.035 5.058 -9505 710 3662
H14 -1.267 -1.734 5.385 502 581 1282
H15 0.400 -1.890 3.524 -1397 1449 -1266
H16 1.441 -1.115 1.575 -2082 1253 -50
H17 -1.362 0.168 0.836 -2452 732 171
H18 1.254 0.177 -0.566 1873 -556 -346
H19 -1.481 1.416 -1.259 1552 -73 -51
H20 -0.645 2.217 -3.282 1192 -1217 606
H21 2.118 0.831 -2.480 -500 153 -664
H22 0.858 1.367 -5.294 -2128 280 -1820
H23 2.505 0.686 -4.927 486 -666 -746

Bond to hydrogen, length, relaxed length, force on H away from its neighbour:
C1–H12 1.053 1.087 1223
C1–H13 0.908 1.087 10207
C1–H14 1.051 1.088 1337
C3–H15 1.173 1.082 -2372
C4–H16 1.169 1.082 -2368
C5–H17 1.022 1.086 2514
C6–H18 1.035 1.083 1955
C7–H19 1.139 1.084 -1524
C8–H20 1.145 1.083 -1769
C9–H21 1.108 1.083 -802
C10–H22 1.013 1.083 2811
C10–H23 1.055 1.083 927